**Bond lengths and angles of C#CC/C=C\[C@H]1C[C@@H]1CCl, computed (gas phase, atoms numbered as in the SMILES, hydrogens last)**

bond	length (Å)
C1#C2	1.205
C2-C3	1.464
C3-C4	1.504
C4=C5	1.335
C5-C6	1.473
C6-C7	1.511
C7-C8	1.500
C8-C9	1.491
C9-Cl10	1.794
C8-C6	1.507
C1-H11	1.061
C3-H12	1.088
C3-H13	1.093
C4-H14	1.083
C5-H15	1.086
C6-H16	1.081
C7-H17	1.080
C7-H18	1.080
C8-H19	1.082
C9-H20	1.086
C9-H21	1.087

angle	value (degrees)
C1-C2-C3	178.9
C2-C3-C4	111.9
C3-C4-C5	126.2
C4-C5-C6	127.3
C5-C6-C7	118.7
C5-C6-C8	118.6
C7-C6-C8	59.6
C6-C7-C8	60.1
C7-C8-C9	118.4
C7-C8-C6	60.3
C9-C8-C6	118.6
C8-C9-Cl10	111.3